Computed effects of one substituent (gas phase, 298.15 K, from a machine-learned potential, ±2 kJ/mol):

Bond dissociation enthalpy:

substituent	molecule	product	bond dissociation enthalpy (kJ/mol)
methoxycarbonyl	COC(=O)CNC(=O)CC=O	COC(=O)C[N]C(=O)CC=O + [H]	458
benzyl	O=CCC(=O)NCCc1ccccc1	O=CCC(=O)[N]CCc1ccccc1 + [H]	462
vinyl	C=CCNC(=O)CC=O	C=CC[N]C(=O)CC=O + [H]	462
acetoxy	CC(=O)OCNC(=O)CC=O	CC(=O)OC[N]C(=O)CC=O + [H]	463
hydroxy	O=CCC(=O)NCO	O=CCC(=O)[N]CO + [H]	465

Proton affinity:

substituent	molecule	product	proton affinity (kJ/mol)
H	CC(N)OC(F)(F)F	CC([NH3+])OC(F)(F)F	855
hydroxy	NC(CO)OC(F)(F)F	[NH3+]C(CO)OC(F)(F)F	868
tert-butyl	CC(C)(C)CC(N)OC(F)(F)F	CC(C)(C)CC([NH3+])OC(F)(F)F	876
2-thienyl	NC(Cc1cccs1)OC(F)(F)F	[NH3+]C(Cc1cccs1)OC(F)(F)F	877
carboxymethyl	NC(CCC(=O)O)OC(F)(F)F	[NH3+]C(CCC(=O)O)OC(F)(F)F	907

substituent	molecule	product	proton affinity (kJ/mol)
methylsulfonyl	CS(=O)(=O)C(=O)CCC(=O)C(=O)O	CS(=O)(=O)C(=[OH+])CCC(=O)C(=O)O	786
formyl	O=CC(=O)CCC(=O)C(=O)O	O=CC(=[OH+])CCC(=O)C(=O)O	804
acetoxy	CC(=O)OC(=O)CCC(=O)C(=O)O	CC(=O)OC(=[OH+])CCC(=O)C(=O)O	843
isopropenyl	C=C(C)C(=O)CCC(=O)C(=O)O	C=C(C)C(=[OH+])CCC(=O)C(=O)O	859
4-chlorophenyl	O=C(O)C(=O)CCC(=O)c1ccc(Cl)cc1	O=C(O)C(=O)CCC(=[OH+])c1ccc(Cl)cc1	868